Calculated vibrations (gas phase, harmonic):

**COB(O)c1ccc(/N=N/C2CCCCC2)c(Cn2nccn2)c1, C16H22BN5O2**

Harmonic vibrations (cm^-1): 15, 16, 25, 31, 38, 45, 53, 75, 78, 98, 119, 136, 165, 177, 197, 230, 247, 265, 272, 309, 343, 349, 371, 386, 410, 446, 454, 469, 490, 513, 530, 550, 587, 604, 651, 673, 678, 688, 714, 751, 798, 803, 814, 829, 837, 854, 867, 888, 900, 908, 931, 946, 947, 952, 972, 977, 982, 989, 993, 1050, 1068, 1069, 1094, 1100, 1105, 1120, 1123, 1140, 1163, 1190, 1190, 1208, 1211, 1218, 1234, 1240, 1277, 1280, 1290, 1297, 1308, 1317, 1334, 1342, 1359, 1372, 1379, 1382, 1387, 1387, 1391, 1402, 1403, 1410, 1441, 1458, 1474, 1489, 1492, 1495, 1495, 1500, 1507, 1511, 1514, 1518, 1531, 1577, 1622, 1653, 3018, 3020, 3022, 3025, 3029, 3033, 3048, 3076, 3077, 3079, 3084, 3092, 3101, 3123, 3147, 3151, 3167, 3186, 3208, 3269, 3286, 3896
Zero-point energy: 239.7 kcal/mol
Entropy at 298.15 K (vibrations below 60 cm^-1 counted as 60): 668.8 J/(mol K)
Rotational constants (GHz): 0.385, 0.117, 0.094

**SC/C=C/CBr, C4H7BrS**

Harmonic vibrations (cm^-1): 38, 110, 132, 207, 253, 305, 368, 491, 617, 716, 797, 836, 883, 978, 1008, 1081, 1106, 1155, 1227, 1237, 1271, 1329, 1350, 1478, 1487, 1713, 2704, 3064, 3104, 3120, 3155, 3159, 3176
Zero-point energy: 62.4 kcal/mol
Entropy at 298.15 K (vibrations below 60 cm^-1 counted as 60): 378.9 J/(mol K)
Rotational constants (GHz): 4.717, 0.537, 0.495